Calculated reaction thermochemistry (isolated molecules, 298.15 K, ±0.5 to 1.2 kcal/mol)

reaction: heat of reaction (kcal/mol)
- CC1CCCCCS1 + OO ⇌ CC1CCCCCS1=O + O: -51.3
- CC1CCCCCS1 + ClCl ⇌ ClCC1CCCCCS1 + Cl: -27.8
- CC1CCCCCS1 + ClCl ⇌ CC1(Cl)CCCCCS1 + Cl: -31.7
- CC1CCCCNC1C=O + ClCl ⇌ O=CC1NCCCCC1CCl + Cl: -27.4
- CC1CCCCNC1C=O + ClCl ⇌ CC1CCCCNC1(Cl)C=O + Cl: -34.5
- CC1CCCCNC1C=O + CN ⇌ CN=CC1NCCCCC1C + O: -4.1
- CC1CCCCNC1C=O + NO ⇌ CC1CCCCNC1C=NO + O: -11.6
- CC1CCCCNC1C=O + OO ⇌ CC1CCCCNC1C(=O)O + O: -87.9
- CC1CCCCNC1C=O + [H][H] ⇌ CC1CCCCNC1CO: -16.6
- CC1CCCCNC1C=O + C ⇌ C=O + CC1CCCCNC1C: 11.7
- CC1CCCCNC1C=O + O ⇌ CC1CCCCNC1C(O)O: -9.1
- CC1CCCCS1 + ClCl ⇌ CC1CCCC(Cl)S1 + Cl: -30.1
- CC1CCCCS1 + ClCl ⇌ CC1CCC(Cl)CS1 + Cl: -30.7
- CC1CCCCS1 + OO ⇌ CC1CCCCS1=O + O: -53.0
- CC1CCCN1B(O)O + ClCl ⇌ CC1CC(Cl)CN1B(O)O + Cl: -29.9
- CC1CCCN1B(O)O + ClCl ⇌ OB(O)N1CCCC1CCl + Cl: -29.4
- CC1CCCNC1 + ClCl ⇌ CC1(Cl)CCCNC1 + Cl: -34.9
- CC1CCCNC1 + ClCl ⇌ CC1CCCNC1Cl + Cl: -32.2
- CC1CCCNC1C(F)F + ClCl ⇌ CC1CCCNC1(Cl)C(F)F + Cl: -34.7
- CC1CCCNC1C(F)F + ClCl ⇌ CC1CCCNC1C(F)(F)Cl + Cl: -29.5
- CC1CCCNC1C(F)F + C ⇌ CC1CCCNC1C + FCF: 7.6
- CC1CCCOC1 + ClCl ⇌ ClCC1CCCOC1 + Cl: -28.2
- CC1CCCOC1 + ClCl ⇌ CC1COCCC1Cl + Cl: -31.9
- CC1CCCONC1C(F)(F)F + C ⇌ CC1CCCONC1C + FC(F)F: 5.5
- CC1CCCONC1C(F)(F)F + ClCl ⇌ CC1CC(Cl)CONC1C(F)(F)F + Cl: -31.9
- CC1CCCONC1C(F)(F)F + ClCl ⇌ FC(F)(F)C1NOCCCC1CCl + Cl: -28.6
- CC1CCCS1 + ClCl ⇌ CC1(Cl)CCCS1 + Cl: -31.5
- CC1CCCS1 + ClCl ⇌ CC1SCCC1Cl + Cl: -31.0
- CC1CCCS1 + OO ⇌ CC1CCCS1=O + O: -51.8
- CC1CCCc2cccc(OC(=O)C3CC(C(F)F)CO3)c21 + ClCl ⇌ CC1CC(Cl)Cc2cccc(OC(=O)C3CC(C(F)F)CO3)c21 + Cl: -31.2
- CC1CCCc2cccc(OC(=O)C3CC(C(F)F)CO3)c21 + ClCl ⇌ CC1CCC(Cl)c2cccc(OC(=O)C3CC(C(F)F)CO3)c21 + Cl: -29.9
- CC1CCCc2cccc(OC(=O)C3CC(C(F)F)CO3)c21 + ClCl ⇌ CC1CCCc2c(Cl)ccc(OC(=O)C3CC(C(F)F)CO3)c21 + Cl: -29.8
- CC1CCCc2cccc(OC(=O)C3CC(C(F)F)CO3)c21 + O[N+](=O)[O-] ⇌ CC1CCCc2ccc([N+](=O)[O-])c(OC(=O)C3CC(C(F)F)CO3)c21 + O: -27.9
- CC1CCCc2cccc(OC(=O)C3CC(C(F)F)CO3)c21 + O ⇌ CC1CCCc2cccc(O)c21 + O=C(O)C1CC(C(F)F)CO1: 0.0
- CC1CCCc2cccc(OC(=O)C3CC(C(F)F)CO3)c21 + C ⇌ CC1CC(C(F)F)CO1 + CC1CCCc2cccc(OC=O)c21: 6.1
- CC1CCCc2cccc(OC(=O)C3CC(C(F)F)CO3)c21 + ClCl ⇌ CC1CCCc2ccc(Cl)c(OC(=O)C3CC(C(F)F)CO3)c21 + Cl: -29.1
- CC1CCCc2cccc(OC(=O)C3CC(C(F)F)CO3)c21 + O[N+](=O)[O-] ⇌ CC1CCCc2c([N+](=O)[O-])ccc(OC(=O)C3CC(C(F)F)CO3)c21 + O: -26.4
- CC1CCCc2nc[nH]c21 + O[N+](=O)[O-] ⇌ CC1CCCc2nc([N+](=O)[O-])[nH]c21 + O: -28.4
- CC1CCCc2nc[nH]c21 + ClCl ⇌ CC1(Cl)CCCc2nc[nH]c21 + Cl: -33.3
- CC1CCCc2nc[nH]c21 + ClCl ⇌ CC1CCCc2nc(Cl)[nH]c21 + Cl: -28.0
- CC1CCCc2nc[nH]c21 + ClCl ⇌ CC1CCC(Cl)c2nc[nH]c21 + Cl: -31.2